**Computed reaction enthalpies from bond strengths (gas phase, 298.15 K, bond dissociation enthalpies in kJ/mol, ±2 kJ/mol)**

CC(C)(Br)CCl + ClCl (chlorine) -> CC(C)(Cl)Br + ClCCl (dichloromethane); broken C-C in CC(C)(Br)CCl 363.6, Cl-Cl in ClCl (chlorine) 242.0; formed C-Cl in CC(C)(Cl)Br 335.1, C-Cl in ClCCl (dichloromethane) 329.8; ΔH 605.6 - 664.9 = -59.3 kJ/mol

NC1=CC2C=CCC1C2 + Cl (hydrogen chloride) -> ClC1=CC2C=CCC1C2 + N (ammonia); broken C-N in NC1=CC2C=CCC1C2 445.1, Cl-H in Cl (hydrogen chloride) 431.1; formed C-Cl in ClC1=CC2C=CCC1C2 416.6, N-H in N (ammonia) 448.6; ΔH 876.2 - 865.2 = 11.0 kJ/mol